Bonds broken and formed, calculated (gas phase, 298.15 K, bond dissociation enthalpies in kcal/mol, ±0.6 kcal/mol)

CCC1CCC(=O)C(c2ccccc2)C1 + S -> CS + CC1CCC(=O)C(c2ccccc2)C1; broken C-C in CCC1CCC(=O)C(c2ccccc2)C1 89.4, S-H in S 90.9; formed C-S in CS 74.4, C-H in CC1CCC(=O)C(c2ccccc2)C1 102.0; ΔH 180.3 - 176.4 = 3.9 kcal/mol